## Conformers of c1cc2c(NC[C@H]3CCCc4scnc43)ccnc2cn1, computed (gas phase, atoms numbered as in the SMILES, hydrogens last, ±0.004 eV)

| conformer | shape | ΔE (eV) |
| --- | --- | --- |
| 1 | C3-C4-N5-C6 -168°; C4-N5-C6-C7 -179°; N5-C6-C7-C8 172°; hydrogen bond N5-H···N14 2.05 Å | 0.000 |
| 2 | C3-C4-N5-C6 -169°; C4-N5-C6-C7 174°; N5-C6-C7-C8 178°; hydrogen bond N5-H···N14 2.07 Å | 0.011 |
| 3 | C3-C4-N5-C6 163°; C4-N5-C6-C7 -74°; N5-C6-C7-C8 166°; hydrogen bond N5-H···N14 2.21 Å | 0.031 |
| 4 | C3-C4-N5-C6 164°; C4-N5-C6-C7 -75°; N5-C6-C7-C8 168° | 0.112 |
| 5 | C3-C4-N5-C6 -170°; C4-N5-C6-C7 70°; N5-C6-C7-C8 72° | 0.114 |